Electron affinities of radicals (computed, gas phase, 298.15 K, machine-learned potential, ±0.6 kcal/mol)

radical,anion,electron affinity (kcal/mol)
C=CN[CH]C(=O)O,C=CN[CH-]C(=O)O,30.6
[O]OCO,[O-]OCO,42.3
O=C([CH]Cl)Nc1cccc(C2CC2)c1,O=C([CH-]Cl)Nc1cccc(C2CC2)c1,48.0
C=C[N]CC(=O)O,C=C[N-]CC(=O)O,51.4
[CH2]C(=O)CCC(=O)c1ccc(Cl)cc1,[CH2-]C(=O)CCC(=O)c1ccc(Cl)cc1,54.4
CC(=O)[CH]CC(=O)c1ccc(Cl)cc1,CC(=O)[CH-]CC(=O)c1ccc(Cl)cc1,57.1
CC(=O)C[CH]C(=O)c1ccc(Cl)cc1,CC(=O)C[CH-]C(=O)c1ccc(Cl)cc1,59.8
[O]COO,[O-]COO,64.2
O=C(CCl)[N]c1cccc(C2CC2)c1,O=C(CCl)[N-]c1cccc(C2CC2)c1,71.3